Calculated geometry (gas phase, Å, at the energy minimum):

26
C8H15BO2
H -0.5234 1.0175 -2.6794
C 1.0707 -1.0255 -0.2861
H -1.9306 -0.4502 2.2982
H 2.0802 0.2490 1.1385
H -0.2620 -2.5114 -1.0897
H -0.5937 -2.4056 1.4299
H 1.7409 -1.8455 -0.0244
H 1.7939 1.9433 -0.4527
H 2.6422 -0.0660 -1.4951
H 1.1276 -0.2250 -2.3884
C 0.0465 0.2298 1.8018
C 1.0628 1.1356 -0.5461
H -0.0773 1.2594 2.1413
C -0.3324 -1.5693 -0.5428
O -0.9576 1.6530 -2.1095
C -1.1238 -1.7319 0.7492
H -1.6209 3.1390 -0.3972
H 0.4329 -0.3419 2.6510
H -0.8871 -0.8791 -1.1861
H -1.8273 0.2931 0.7173
H -2.0939 -2.1851 0.5414
C 1.0866 0.1765 0.6929
O -0.8190 2.7405 -0.0516
B -0.2914 1.8369 -0.9276
C 1.5579 -0.0677 -1.3949
C -1.3019 -0.3696 1.4102

Structure: OB(O)[C@@H]1C[C@@H]2CCCC[C@@H]21

29
C9H17BO2
C -1.3127 1.5611 0.7107
C 1.3339 -1.4689 -0.9058
C -0.6508 0.3559 1.3940
O 2.3476 -1.1968 2.8514
C -0.1832 -0.6874 0.3945
H -1.3515 -0.0992 2.0989
O 2.9521 0.0978 1.0109
H 0.1910 0.7207 1.9892
H 0.8610 -2.5882 0.9898
H -1.9040 2.0952 1.4561
C -1.4451 1.2130 -1.8442
H 0.8647 -2.2934 -1.4446
H -1.1414 -0.8931 -2.1840
H 1.7695 -1.8972 3.1515
C -2.1945 1.2413 -0.5061
H -0.8515 2.1294 -1.9163
C 0.4376 -0.2144 -0.9322
H 0.0099 0.1418 -3.0113
C 1.0831 -1.5824 0.6250
H -1.0159 -1.3507 0.1432
H 1.0527 0.6724 -0.7604
H -2.9627 2.0131 -0.5803
H -0.5351 2.2580 0.3881
H -2.1734 1.2548 -2.6571
H 2.3635 -1.3562 -1.2380
C -0.5315 0.0095 -2.0705
H 3.5507 0.4527 1.6723
H -2.7277 0.2984 -0.3533
B 2.1636 -0.8875 1.5284

Structure: OB(O)[C@@H]1C[C@H]2CCCCC[C@@H]21